Relaxed molecules, calculated positions (Å). Atoms in no particular order

atom x y z
C1 -1.095 -1.772 0.879
H2 -1.312 -0.860 -2.361
H3 1.816 -0.186 2.926
H4 1.515 1.154 -1.716
C5 -1.019 -0.855 -1.319
C6 0.197 0.074 0.512
C7 -0.029 1.121 -3.112
C8 -0.154 0.116 -0.852
H9 -2.178 -2.593 -0.779
S10 1.301 1.304 1.116
H11 0.454 0.881 3.321
H12 2.113 1.535 3.293
N13 -0.258 -0.842 1.357
C14 0.424 1.203 -1.727
C15 1.425 0.823 2.842
C16 -1.503 -1.822 -0.442
H17 -1.446 -2.501 1.596
N18 -0.404 1.035 -4.202
H19 0.155 2.185 -1.333

SMILES: CSc1ncccc1CC#N

atom x y z
C1 0.338 -2.257 -1.466
S2 0.897 -2.284 -3.098
C3 0.105 -3.533 -1.018
C4 -0.344 2.265 1.997
H5 1.245 0.958 2.592
H6 1.096 -4.510 -4.072
C7 0.231 1.451 -0.383
H8 -0.211 -1.164 0.299
H9 -0.297 0.608 3.352
H10 1.113 2.072 -0.275
H11 -0.252 -3.740 -0.020
H12 -0.236 4.067 3.082
C13 -0.566 3.568 2.182
H14 -1.309 0.633 0.948
H15 -1.085 4.164 1.444
C16 -0.743 1.538 0.764
H17 0.828 0.330 -2.158
C18 0.380 -4.529 -1.992
C19 0.163 -1.029 -0.710
C20 0.433 0.206 -1.153
C21 -1.054 2.236 -0.525
H22 0.259 -5.589 -1.829
C23 0.354 1.419 3.021
H24 -0.979 3.312 -0.562
H25 -1.826 1.802 -1.143
H26 0.645 2.003 3.892
C27 0.818 -3.995 -3.168

SMILES: C=C(C)[C@H]1C[C@@H]1/C=C/c1cccs1

atom x y z
H1 -0.911 4.230 -0.661
C2 -0.261 -1.674 1.294
H3 -1.061 1.551 -3.318
H4 2.515 -3.675 1.109
C5 -0.956 2.526 -2.846
H6 -0.265 -5.432 1.945
H7 0.516 4.511 -1.658
H8 -1.720 1.744 -0.237
H9 0.878 2.053 -1.843
H10 -1.766 -0.235 1.129
H11 -1.955 2.900 -2.613
H12 -0.077 -3.791 3.672
H13 0.847 0.118 -0.516
H14 -0.501 3.211 -3.564
C15 -0.777 -0.528 0.796
C16 1.527 -3.386 1.453
H17 -0.866 -2.233 1.997
H18 0.684 3.775 -0.060
C19 -0.143 0.366 -0.150
H20 1.701 -5.363 3.310
C21 -0.110 2.438 -1.577
H22 1.652 -1.657 0.277
Si23 0.679 -4.534 2.644
C24 0.058 3.821 -0.950
C25 -0.726 1.488 -0.598
C26 1.039 -2.225 0.967

SMILES: CC(C)/C=C/C=C\C=C/[SiH3]

atom x y z
C1 -0.299 -0.260 0.767
C2 -0.321 -1.630 -1.230
H3 -1.661 -0.121 -5.071
C4 1.498 0.334 2.413
H5 -0.139 -2.568 -1.734
H6 0.343 -2.308 0.682
H7 -0.892 1.113 -4.049
C8 2.469 0.634 4.837
O9 -1.060 -0.809 -3.285
C10 -0.810 0.792 0.019
C11 2.272 0.554 1.359
C12 -0.057 -1.474 0.118
C13 -1.571 0.259 -4.058
H14 -0.115 -1.014 2.763
C15 0.048 -0.083 2.219
C16 -0.835 -0.561 -1.968
H17 -0.594 0.674 2.673
H18 -1.483 1.495 -1.888
H19 -1.005 1.743 0.500
H20 -2.553 0.572 -3.698
H21 2.842 0.749 5.823
C22 -1.083 0.656 -1.342
O23 2.951 0.746 0.440
C24 2.053 0.505 3.709

SMILES: C#CC(=C=O)Cc1ccc(OC)cc1